Calculated conformers (isolated molecules, atoms numbered as in the SMILES, hydrogens last, ±0.004 eV):

C=C[C@@H](S/C=C/B(O)O)c1ccc(Cl)cc1:

conformer	shape	relative energy (eV)
1	C1-C2-C3-S4 110°; C2-C3-S4-C5 174°; C3-S4-C5-C6 171°; C5-C6-B7-O8 -179°; C6-B7-O8-H23 0°	0.000
2	C1-C2-C3-S4 118°; C2-C3-S4-C5 71°; C3-S4-C5-C6 -168°; C5-C6-B7-O8 -3°; C6-B7-O8-H23 180°	0.025
3	C1-C2-C3-S4 112°; C2-C3-S4-C5 174°; C3-S4-C5-C6 172°; C5-C6-B7-O8 179°; C6-B7-O8-H23 -180°	0.032

C=C[C@@H](S/C=C\B(O)O)c1ccc(Cl)cc1:

conformer	shape	relative energy (eV)
1	C1-C2-C3-S4 109°; C2-C3-S4-C5 177°; C3-S4-C5-C6 138°; C5-C6-B7-O8 -8°; C6-B7-O8-H23 1°	0.000
2	C1-C2-C3-S4 118°; C2-C3-S4-C5 72°; C3-S4-C5-C6 -138°; C5-C6-B7-O8 9°; C6-B7-O8-H23 -1°	0.016
3	C1-C2-C3-S4 -132°; C2-C3-S4-C5 54°; C3-S4-C5-C6 139°; C5-C6-B7-O8 174°; C6-B7-O8-H23 179°	0.018

C=C[C@@H]1CSC[C@@H]2CCSC[C@@H]21:

conformer	shape	relative energy (eV)
1	C1-C2-C3-C4 2°; C2 on C3 equatorial; C8 on C7 equatorial; C11 on C12 axial; C6 on C7 axial; C3 on C12 equatorial	0.000
2	C1-C2-C3-C4 143°; C2 on C3 equatorial; C8 on C7 equatorial; C11 on C12 axial; C6 on C7 axial; C3 on C12 equatorial	0.054
3	C1-C2-C3-C4 -110°; C2 on C3 axial; C8 on C7 axial; C11 on C12 equatorial; C6 on C7 equatorial; C3 on C12 axial	0.148
4	C1-C2-C3-C4 0°; C2 on C3 axial; C8 on C7 axial; C11 on C12 equatorial; C6 on C7 equatorial; C3 on C12 axial	0.198
5	C1-C2-C3-C4 -125°	0.220

C=C[C@@H]1CSC[C@@H]2CCSC[C@H]21:

conformer	shape	relative energy (eV)
1	C1-C2-C3-C4 99°; C2 on C3 equatorial; C8 on C7 equatorial; C11 on C12 equatorial; C6 on C7 equatorial; C3 on C12 equatorial	0.000
2	C1-C2-C3-C4 -114°	0.165
3	C1-C2-C3-C4 -115°	0.198
4	C1-C2-C3-C4 99°	0.222
5	C1-C2-C3-C4 18°	0.248

C=C[C@@H]1CSC[C@H]2CCSC[C@@H]21:

conformer	shape	relative energy (eV)
1	C1-C2-C3-C4 -118°; C2 on C3 axial; C8 on C7 equatorial; C11 on C12 equatorial; C6 on C7 equatorial; C3 on C12 equatorial	0.000
2	C1-C2-C3-C4 7°; C2 on C3 axial; C8 on C7 equatorial; C11 on C12 equatorial; C6 on C7 equatorial; C3 on C12 equatorial	0.104
3	C1-C2-C3-C4 115°; C2 on C3 axial; C8 on C7 equatorial; C11 on C12 equatorial; C6 on C7 equatorial; C3 on C12 equatorial	0.169
4	C1-C2-C3-C4 -124°	0.219
5	C1-C2-C3-C4 -126°	0.240

C=C[C@@H]1CSC[C@H]2CCSC[C@H]21:

conformer	shape	relative energy (eV)
1	C1-C2-C3-C4 -118°; C2 on C3 equatorial; C8 on C7 axial; C11 on C12 equatorial; C6 on C7 equatorial; C3 on C12 axial	0.000
2	C1-C2-C3-C4 18°; C2 on C3 equatorial; C8 on C7 axial; C11 on C12 equatorial; C6 on C7 equatorial; C3 on C12 axial	0.064
3	C1-C2-C3-C4 94°; C2 on C3 equatorial; C8 on C7 axial; C11 on C12 equatorial; C6 on C7 equatorial; C3 on C12 axial	0.087
4	C1-C2-C3-C4 -123°; C2 on C3 axial; C8 on C7 equatorial; C11 on C12 axial; C6 on C7 axial; C3 on C12 equatorial	0.115
5	C1-C2-C3-C4 -1°; C2 on C3 axial; C8 on C7 equatorial; C11 on C12 axial; C6 on C7 axial; C3 on C12 equatorial	0.155